Vibrations (calculated, gas phase, harmonic)

N#C[C@H](C=O)c1ccccc1, C9H7NO

Frequencies (harmonic, cm-1): 31, 70, 114, 133, 188, 279, 314, 409, 419, 461, 504, 531, 626, 638, 710, 762, 820, 863, 934, 963, 994, 1012, 1018, 1038, 1053, 1061, 1109, 1176, 1198, 1208, 1234, 1298, 1338, 1370, 1407, 1489, 1533, 1635, 1651, 1787, 2295, 2966, 3091, 3180, 3187, 3195, 3204, 3213
Zero-point energy: 85.4 kcal/mol
Entropy at 298.15 K (vibrations below 60 cm^-1 counted as 60): 407.8 J/(mol K)
Rotational constants (GHz): 1.799, 0.864, 0.624

N#C[C@H](N)c1ccccc1, C8H8N2

Frequencies (harmonic, cm-1): 32, 108, 154, 193, 242, 314, 338, 408, 431, 525, 591, 626, 641, 710, 774, 792, 859, 892, 932, 949, 990, 1010, 1019, 1051, 1103, 1119, 1174, 1195, 1203, 1224, 1290, 1342, 1372, 1410, 1491, 1532, 1635, 1652, 1662, 2298, 3068, 3167, 3178, 3190, 3200, 3211, 3491, 3579
Zero-point energy: 90.6 kcal/mol
Entropy at 298.15 K (vibrations below 60 cm^-1 counted as 60): 387.8 J/(mol K)
Rotational constants (GHz): 2.729, 0.919, 0.779

N#C[C@H](c1ccccc1)c1ccc(N)cc1, C14H12N2

Frequencies (harmonic, cm-1): 17, 19, 48, 95, 127, 155, 205, 269, 286, 314, 340, 394, 409, 411, 422, 457, 483, 538, 590, 618, 627, 641, 659, 708, 736, 745, 815, 827, 830, 851, 861, 876, 938, 948, 971, 991, 994, 1008, 1020, 1034, 1052, 1092, 1108, 1145, 1174, 1200, 1205, 1207, 1212, 1260, 1293, 1310, 1335, 1352, 1362, 1367, 1474, 1486, 1533, 1558, 1634, 1636, 1652, 1658, 1676, 2290, 3050, 3168, 3170, 3173, 3183, 3184, 3186, 3191, 3200, 3209, 3570, 3673
Zero-point energy: 140.8 kcal/mol
Entropy at 298.15 K (vibrations below 60 cm^-1 counted as 60): 485.1 J/(mol K)
Rotational constants (GHz): 0.918, 0.333, 0.284

N#CC[C@H](C=O)c1ccccc1, C10H9NO

Frequencies (harmonic, cm-1): 32, 52, 72, 126, 138, 221, 233, 304, 351, 369, 409, 500, 557, 565, 626, 683, 711, 759, 772, 860, 885, 931, 966, 977, 990, 1010, 1020, 1028, 1051, 1105, 1107, 1176, 1204, 1206, 1226, 1274, 1312, 1341, 1371, 1373, 1413, 1470, 1490, 1534, 1634, 1653, 1775, 2300, 2953, 3040, 3079, 3126, 3165, 3180, 3191, 3202, 3212
Zero-point energy: 103.4 kcal/mol
Entropy at 298.15 K (vibrations below 60 cm^-1 counted as 60): 434.7 J/(mol K)
Rotational constants (GHz): 1.233, 0.773, 0.556